Computed binding of pairs of molecules (gas phase, best geometry found, against the relaxed molecules far apart, ±0.1 kcal/mol)

{"pair": "BrC1=NCCO1 with hydrogen fluoride, F", "interaction_energy_kcal_per_mol": -11.1, "closest_contact": "N···H 1.72 Å"}
{"pair": "CNC(=O)CBr with ethane, CC", "interaction_energy_kcal_per_mol": -2.8, "closest_contact": "H···H 2.45 Å"}
{"pair": "chloride, [Cl-] with methanethiol, CS", "interaction_energy_kcal_per_mol": -12.7, "closest_contact": "Cl···H 2.16 Å"}